Distorted molecules: computed positions (Å), relaxed positions (Å), forces (eV/Å, ±0.009) and work on the way back, half of force times distance (eV); atoms in the order of the SMILES, hydrogens last

# CC(=O)c1cc(C(C)(C)C)n[nH]1

{"atoms": ["C", "C", "O", "C", "C", "C", "C", "C", "C", "C", "N", "N", "H", "H", "H", "H", "H", "H", "H", "H", "H", "H", "H", "H", "H", "H"],
 "positions": [[-3.587, -0.962, 1.608], [-3.272, -0.837, 0.144], [-4.103, -1.022, -0.727], [-1.896, -0.477, -0.224], [-0.748, -0.208, 0.501], [0.238, 0.073, -0.466], [1.513, 0.395, -0.301], [2.565, -0.604, -0.974], [1.944, 1.814, -0.898], [2.027, 0.478, 1.209], [-0.275, -0.021, -1.7], [-1.553, -0.351, -1.523], [-2.947, -1.718, 2.063], [-4.629, -1.235, 1.73], [-3.387, -0.017, 2.113], [-0.643, -0.213, 1.571], [2.405, -1.594, -0.545], [2.33, -0.653, -2.037], [3.618, -0.345, -0.859], [1.704, 1.805, -1.959], [2.994, 2.087, -0.777], [1.332, 2.577, -0.415], [1.427, 1.223, 1.733], [1.863, -0.492, 1.679], [3.077, 0.741, 1.339], [-2.17, -0.484, -2.307]],
 "relaxed_positions": [[-3.587, -0.962, 1.608], [-3.272, -0.837, 0.144], [-4.103, -1.022, -0.727], [-1.896, -0.477, -0.224], [-0.748, -0.208, 0.501], [0.238, 0.073, -0.466], [1.687, 0.438, -0.278], [2.565, -0.604, -0.974], [1.944, 1.814, -0.898], [2.027, 0.478, 1.209], [-0.275, -0.021, -1.7], [-1.553, -0.351, -1.523], [-2.947, -1.718, 2.063], [-4.629, -1.235, 1.73], [-3.387, -0.017, 2.113], [-0.643, -0.213, 1.571], [2.405, -1.594, -0.545], [2.33, -0.653, -2.037], [3.618, -0.345, -0.859], [1.704, 1.805, -1.959], [2.994, 2.087, -0.777], [1.332, 2.577, -0.415], [1.427, 1.223, 1.733], [1.863, -0.492, 1.679], [3.077, 0.741, 1.339], [-2.17, -0.484, -2.307]],
 "forces": [[0.019, 0.001, -0.021], [-0.049, -0.016, 0.003], [0.03, 0.008, 0.023], [-0.01, -0.006, 0.016], [-0.235, -0.056, 0.019], [-6.436, -1.63, -0.754], [11.581, 2.903, 1.751], [-1.498, -0.113, -0.077], [-1.339, -0.612, -0.052], [-1.449, -0.335, -0.625], [-0.402, -0.09, -0.257], [0.036, 0.012, -0.038], [-0.003, 0.0, 0.0], [-0.005, 0.0, 0.001], [-0.002, 0.003, 0.002], [0.015, 0.006, -0.025], [0.08, -0.103, -0.072], [0.094, -0.119, -0.053], [-0.298, 0.365, 0.247], [0.014, 0.154, -0.065], [-0.097, -0.476, 0.213], [0.019, 0.132, -0.075], [0.023, -0.002, 0.17], [0.022, -0.008, 0.177], [-0.129, -0.017, -0.531], [0.016, 0.001, 0.024]],
 "work": [[0.0], [0.0], [0.0], [0.0], [0.0], [0.0], [1.09], [0.0], [0.0], [0.0], [0.0], [0.0], [0.0], [0.0], [0.0], [0.0], [0.0], [0.0], [0.0], [0.0], [0.0], [0.0], [0.0], [0.0], [0.0], [0.0]]}

Sum of the work: 1.090 eV. Energy above the relaxed shape: 0.992 eV

# O=[N+]([O-])c1ccc([SiH2]OCBr)cc1

{"atoms": ["O", "N", "O", "C", "C", "C", "C", "Si", "O", "C", "Br", "C", "C", "H", "H", "H", "H", "H", "H", "H", "H"],
 "positions": [[1.094, 2.86, 3.113], [1.763, 2.413, 2.195], [2.865, 2.826, 1.866], [1.201, 1.291, 1.426], [-0.058, 0.821, 1.76], [-0.58, -0.239, 1.029], [0.143, -0.82, -0.021], [-0.585, -2.207, -1.028], [-1.226, -1.715, -2.391], [-2.033, -0.437, -2.423], [-3.66, -0.542, -1.313], [1.414, -0.312, -0.321], [1.954, 0.746, 0.398], [-0.603, 1.279, 2.57], [-1.565, -0.612, 1.276], [0.471, -3.094, -1.533], [-1.567, -2.936, -0.209], [-1.491, 0.416, -2.02], [-2.392, -0.255, -3.428], [1.996, -0.748, -1.123], [2.931, 1.148, 0.18]],
 "relaxed_positions": [[1.094, 2.86, 3.113], [1.763, 2.413, 2.195], [2.865, 2.826, 1.866], [1.201, 1.291, 1.426], [-0.058, 0.821, 1.76], [-0.58, -0.239, 1.029], [0.143, -0.82, -0.021], [-0.585, -2.207, -1.028], [-1.3, -1.599, -2.394], [-2.033, -0.437, -2.423], [-3.66, -0.542, -1.313], [1.414, -0.312, -0.321], [1.954, 0.746, 0.398], [-0.603, 1.279, 2.57], [-1.565, -0.612, 1.276], [0.471, -3.094, -1.533], [-1.567, -2.936, -0.209], [-1.491, 0.416, -2.02], [-2.392, -0.255, -3.428], [1.996, -0.748, -1.123], [2.931, 1.148, 0.18]],
 "forces": [[-0.017, 0.02, 0.015], [0.034, -0.023, -0.015], [-0.009, 0.005, 0.002], [0.005, 0.012, 0.0], [-0.023, -0.027, 0.005], [0.047, 0.043, -0.002], [-0.049, 0.039, -0.007], [1.026, -1.096, 1.659], [-2.758, 3.882, -2.072], [0.748, -2.029, 0.286], [0.42, -0.105, -0.231], [0.014, 0.032, 0.022], [-0.001, 0.0, -0.009], [-0.003, 0.01, 0.012], [-0.006, -0.01, 0.01], [0.14, -0.118, 0.226], [0.004, 0.02, 0.129], [0.229, -0.33, -0.02], [0.213, -0.308, -0.01], [-0.011, -0.009, -0.004], [-0.003, -0.007, 0.001]],
 "work": [[0.0], [0.0], [0.0], [0.0], [0.0], [0.0], [0.0], [0.0], [0.33], [0.0], [0.0], [0.0], [0.0], [0.0], [0.0], [0.0], [0.0], [0.0], [0.0], [0.0], [0.0]]}

Sum of the work: 0.330 eV. Energy above the relaxed shape: 0.362 eV

# CC(=O)O/C=C\C=C/c1ccc(N)cc1

{"atoms": ["C", "C", "O", "O", "C", "C", "C", "C", "C", "C", "C", "C", "N", "C", "C", "H", "H", "H", "H", "H", "H", "H", "H", "H", "H", "H", "H", "H"],
 "positions": [[3.294, -4.638, -0.001], [2.121, -4.236, -0.628], [1.145, -5.107, -1.261], [1.711, -2.908, -0.176], [0.436, -2.477, -0.478], [0.353, -1.417, -0.157], [0.953, -0.422, 0.744], [0.691, 0.768, 1.313], [-0.396, 1.735, 0.73], [-0.862, 2.512, 1.526], [-1.851, 3.399, 1.079], [-2.198, 3.441, -0.229], [-3.2, 4.394, -0.808], [-1.628, 2.564, -1.114], [-0.682, 1.856, -0.721], [3.358, -5.806, -0.363], [3.396, -4.758, 0.936], [3.926, -4.109, -0.677], [-0.174, -3.024, -1.066], [-0.753, -0.832, -0.577], [1.848, -0.84, 1.312], [1.35, 1.132, 2.11], [-0.695, 2.491, 2.395], [-2.433, 4.032, 1.743], [-3.771, 4.046, -1.731], [-3.873, 4.667, 0.113], [-1.905, 2.577, -2.286], [-0.252, 1.037, -1.469]],
 "relaxed_positions": [[3.285, -4.79, -0.161], [1.939, -4.336, -0.634], [1.18, -4.969, -1.314], [1.688, -3.074, -0.19], [0.485, -2.505, -0.559], [0.17, -1.279, -0.128], [0.987, -0.492, 0.774], [0.759, 0.785, 1.14], [-0.284, 1.687, 0.64], [-0.888, 2.595, 1.516], [-1.881, 3.462, 1.092], [-2.296, 3.464, -0.241], [-3.252, 4.379, -0.688], [-1.674, 2.59, -1.135], [-0.687, 1.719, -0.699], [3.411, -5.841, -0.391], [3.385, -4.615, 0.908], [4.054, -4.207, -0.666], [-0.135, -3.115, -1.195], [-0.782, -0.886, -0.455], [1.829, -1.003, 1.224], [1.402, 1.2, 1.908], [-0.578, 2.612, 2.553], [-2.335, 4.151, 1.793], [-3.74, 4.096, -1.52], [-3.892, 4.689, 0.024], [-1.956, 2.606, -2.18], [-0.201, 1.074, -1.418]],
 "forces": [[1.212, -4.783, -8.346], [-11.516, -1.621, -1.137], [6.081, 5.61, 3.258], [2.642, -5.677, -1.376], [5.106, -19.025, -5.487], [-9.119, 27.432, 5.669], [3.558, -2.133, 2.282], [-2.046, 0.886, -3.069], [7.55, -8.484, -7.681], [-7.901, 7.783, -4.251], [-1.394, 1.593, 0.331], [-3.455, 2.289, -1.437], [-2.006, -0.79, 2.3], [-4.497, 3.798, -6.337], [6.423, -8.254, 2.063], [0.167, 2.719, 0.549], [0.703, 0.686, 6.774], [2.157, 0.442, 0.648], [-1.478, -2.071, -1.545], [2.8, -1.928, 1.253], [-0.984, 0.021, -0.921], [-0.488, -0.124, -0.362], [2.506, -0.288, 12.132], [0.381, 0.003, 0.224], [1.766, 0.72, 3.551], [1.861, -0.91, -3.872], [0.435, 0.109, 2.914], [-0.464, 1.999, 1.871]],
 "work": [[1.026], [1.132], [0.407], [0.45], [0.614], [2.809], [0.169], [0.203], [0.972], [0.447], [0.073], [0.204], [0.196], [0.219], [0.572], [-0.051], [-0.05], [0.12], [0.165], [0.088], [0.048], [0.02], [1.088], [0.024], [0.42], [0.145], [0.145], [0.073]]}

Sum of the work: 11.730 eV. Energy above the relaxed shape: 11.673 eV

# COC(=O)/C=C/N=[N+]=[N-]

{"atoms": ["C", "O", "C", "O", "C", "C", "N", "N", "N", "H", "H", "H", "H", "H"],
 "positions": [[-1.492, -1.47, -2.182], [-0.312, -0.896, -1.664], [-0.339, -0.409, -0.527], [-1.475, -0.355, 0.259], [0.824, 0.272, 0.103], [0.831, 0.831, 1.343], [1.976, 1.414, 1.587], [2.032, 1.825, 2.822], [1.892, 2.419, 3.822], [-1.684, -2.281, -1.513], [-2.32, -0.812, -2.154], [-1.056, -1.766, -3.169], [1.536, 0.393, -0.653], [-0.049, 0.852, 1.963]],
 "relaxed_positions": [[-1.494, -1.474, -2.184], [-0.314, -0.853, -1.662], [-0.461, -0.334, -0.432], [-1.496, -0.38, 0.191], [0.791, 0.28, 0.03], [0.822, 0.834, 1.246], [1.992, 1.429, 1.731], [1.909, 1.903, 2.876], [1.98, 2.375, 3.9], [-1.808, -2.289, -1.536], [-2.299, -0.748, -2.258], [-1.217, -1.844, -3.164], [1.655, 0.27, -0.615], [-0.06, 0.829, 1.876]],
 "forces": [[1.54, -1.266, -1.009], [1.773, -0.01, -2.431], [-5.914, 3.135, 9.46], [4.645, -0.893, -4.137], [-2.329, -1.254, -1.274], [-2.452, -2.42, -3.328], [3.666, 2.638, 4.176], [-1.399, 2.192, 1.209], [1.117, -2.213, -3.04], [-0.538, -0.861, -0.087], [-0.588, 0.825, -0.316], [-1.524, -0.048, 0.624], [1.994, 0.377, -0.172], [0.009, -0.202, 0.322]],
 "work": [[0.002], [-0.004], [0.928], [0.103], [0.08], [0.169], [0.35], [0.204], [-0.021], [0.038], [0.037], [0.126], [0.092], [-0.012]]}

Sum of the work: 2.091 eV. Energy above the relaxed shape: 2.204 eV